Computed bond strengths (isolated molecules, 298.15 K, ±0.6 kcal/mol):

**CCc1nc2ccc(Br)cc2[nH]1**

bond,radicals formed,bond dissociation enthalpy (kcal/mol)
C-C,[CH3] + [CH2]c1nc2ccc(Br)cc2[nH]1,78.1
C-C,[CH2]C + Brc1ccc2n[c][nH]c2c1,108.8
C-Br,CCc1nc2cc[c]cc2[nH]1 + [Br],82.1
C-H,[CH2]Cc1nc2ccc(Br)cc2[nH]1 + [H],101.2
C-H,C[CH]c1nc2ccc(Br)cc2[nH]1 + [H],86.7
C-H,CCc1nc2[c]cc(Br)cc2[nH]1 + [H],114.6
C-H,CCc1nc2c[c]c(Br)cc2[nH]1 + [H],114.2
C-H,CCc1nc2ccc(Br)[c]c2[nH]1 + [H],114.5
N-H,CCC1=Nc2ccc(Br)cc2[N]1 + [H],97.7

**CCc1nc2ccc(C(=O)OC)cc2[nH]1**

bond,radicals formed,bond dissociation enthalpy (kcal/mol)
C-C,[CH3] + [CH2]c1nc2ccc(C(=O)OC)cc2[nH]1,78.6
C-C,[CH2]C + COC(=O)c1ccc2n[c][nH]c2c1,109.1
C-C,CCc1nc2cc[c]cc2[nH]1 + CO[C]=O,109.2
C-O,CCc1nc2ccc([C]=O)cc2[nH]1 + C[O],100.2
C-O,CCc1nc2ccc(C([O])=O)cc2[nH]1 + [CH3],87.0
C-H,[CH2]Cc1nc2ccc(C(=O)OC)cc2[nH]1 + [H],101.5
C-H,C[CH]c1nc2ccc(C(=O)OC)cc2[nH]1 + [H],87.1
C-H,CCc1nc2[c]cc(C(=O)OC)cc2[nH]1 + [H],114.7
C-H,CCc1nc2c[c]c(C(=O)OC)cc2[nH]1 + [H],113.9
C-H,[CH2]OC(=O)c1ccc2nc(CC)[nH]c2c1 + [H],99.0
C-H,CCc1nc2ccc(C(=O)OC)[c]c2[nH]1 + [H],114.6
N-H,CCC1=Nc2ccc(C(=O)OC)cc2[N]1 + [H],99.4

**CCc1nc2ccc(C(C)(C)C)cc2[nH]1**

bond,radicals formed,bond dissociation enthalpy (kcal/mol)
C-C,[CH3] + [CH2]c1nc2ccc(C(C)(C)C)cc2[nH]1,78.0
C-C,[CH2]C + CC(C)(C)c1ccc2n[c][nH]c2c1,108.5
C-C,CCc1nc2cc[c]cc2[nH]1 + C[C](C)C,98.4
C-C,CCc1nc2ccc([C](C)C)cc2[nH]1 + [CH3],75.9
C-H,[CH2]Cc1nc2ccc(C(C)(C)C)cc2[nH]1 + [H],101.4
C-H,C[CH]c1nc2ccc(C(C)(C)C)cc2[nH]1 + [H],86.8
C-H,CCc1nc2[c]cc(C(C)(C)C)cc2[nH]1 + [H],114.0
C-H,CCc1nc2c[c]c(C(C)(C)C)cc2[nH]1 + [H],111.6
C-H,[CH2]C(C)(C)c1ccc2nc(CC)[nH]c2c1 + [H],102.2
C-H,CCc1nc2ccc(C(C)(C)C)[c]c2[nH]1 + [H],112.0
N-H,CCC1=Nc2ccc(C(C)(C)C)cc2[N]1 + [H],97.4

**CCc1nc2ccc(C(C)C)cc2[nH]1**

bond,radicals formed,bond dissociation enthalpy (kcal/mol)
C-C,[CH3] + [CH2]c1nc2ccc(C(C)C)cc2[nH]1,78.0
C-C,[CH2]C + CC(C)c1ccc2n[c][nH]c2c1,108.5
C-C,CCc1nc2cc[c]cc2[nH]1 + C[CH]C,100.7
C-C,C[CH]c1ccc2nc(CC)[nH]c2c1 + [CH3],76.2
C-H,[CH2]Cc1nc2ccc(C(C)C)cc2[nH]1 + [H],101.4
C-H,C[CH]c1nc2ccc(C(C)C)cc2[nH]1 + [H],86.8
C-H,CCc1nc2[c]cc(C(C)C)cc2[nH]1 + [H],114.1
C-H,CCc1nc2c[c]c(C(C)C)cc2[nH]1 + [H],112.3
C-H,CCc1nc2ccc([C](C)C)cc2[nH]1 + [H],86.8
C-H,[CH2]C(C)c1ccc2nc(CC)[nH]c2c1 + [H],101.4
C-H,CCc1nc2ccc(C(C)C)[c]c2[nH]1 + [H],112.8
N-H,CCC1=Nc2ccc(C(C)C)cc2[N]1 + [H],96.6

**CCc1nc2ccc(C(N)=O)cc2[nH]1**

bond,radicals formed,bond dissociation enthalpy (kcal/mol)
C-C,[CH3] + [CH2]c1nc2ccc(C(N)=O)cc2[nH]1,78.5
C-C,[CH2]C + NC(=O)c1ccc2n[c][nH]c2c1,109.0
C-C,CCc1nc2cc[c]cc2[nH]1 + N[C]=O,101.9
C-N,CCc1nc2ccc([C]=O)cc2[nH]1 + [NH2],97.6
C-H,[CH2]Cc1nc2ccc(C(N)=O)cc2[nH]1 + [H],101.4
C-H,C[CH]c1nc2ccc(C(N)=O)cc2[nH]1 + [H],88.0
C-H,CCc1nc2[c]cc(C(N)=O)cc2[nH]1 + [H],114.6
C-H,CCc1nc2c[c]c(C(N)=O)cc2[nH]1 + [H],111.0
N-H,CCc1nc2ccc(C([NH])=O)cc2[nH]1 + [H],110.4
C-H,CCc1nc2ccc(C(N)=O)[c]c2[nH]1 + [H],112.5
N-H,CCC1=Nc2ccc(C(N)=O)cc2[N]1 + [H],99.4

**CCc1nc2ccc(C3CC3)cc2[nH]1**

bond,radicals formed,bond dissociation enthalpy (kcal/mol)
C-C,[CH3] + [CH2]c1nc2ccc(C3CC3)cc2[nH]1,77.6
C-C,[CH2]C + [c]1nc2ccc(C3CC3)cc2[nH]1,108.4
C-C,CCc1nc2cc[c]cc2[nH]1 + [CH]1CC1,112.3
C-H,[CH2]Cc1nc2ccc(C3CC3)cc2[nH]1 + [H],101.3
C-H,C[CH]c1nc2ccc(C3CC3)cc2[nH]1 + [H],87.3
C-H,CCc1nc2[c]cc(C3CC3)cc2[nH]1 + [H],114.2
C-H,CCc1nc2c[c]c(C3CC3)cc2[nH]1 + [H],112.3
C-H,CCc1nc2ccc([C]3CC3)cc2[nH]1 + [H],97.2
C-H,CCc1nc2ccc(C3[CH]C3)cc2[nH]1 + [H],108.1
C-H,CCc1nc2ccc(C3CC3)[c]c2[nH]1 + [H],113.5
N-H,CCC1=Nc2ccc(C3CC3)cc2[N]1 + [H],95.4